Computed tautomers (isolated molecules, 298.15 K, from a machine-learned potential, ±1.5 kJ/mol)

tautomer A,tautomer B,ΔH (A to B) (kJ/mol),ΔG (A to B) (kJ/mol)
NN=c1cnnc[nH]1,NNc1cnncn1,-27.9,-26.2
N=NC1=CNN=CN1,NNc1cnncn1,-69.4,-72.4
NN=c1cn[nH]cn1,NNc1cnncn1,2.6,1.8
N=NC1=CNNC=N1,NNc1cnncn1,-128.7,-128.9
N=NC1=CNNS1,NNc1cnns1,-115.7,-116.3
NN=c1cn[nH]s1,NNc1cnns1,-19.1,-19.1
NN=c1cns[nH]1,NNc1cnsn1,-65.3,-65.5
N=NC1=CNSN1,NNc1cnsn1,-172.7,-172.8
NN=c1[nH]c(Cl)co1,NNc1nc(Cl)co1,-46.6,-44.2